# Conformers of O=C[C@H]1[C@H]2CCN[C@@H]2CC[C@@H]1[N+](=O)[O-] (calculated, isolated molecules, atoms numbered as in the SMILES, hydrogens last, ±0.004 eV)

{"conformer": "1", "shape": "O1-C2-C3-C4 -126°; C10-C11-N12-O13 3°; C2 on C3 axial; C5 on C4 equatorial; N7 on C8 equatorial; N12 on C11 axial", "relative_energy_ev": 0.000}
{"conformer": "2", "shape": "O1-C2-C3-C4 -103°; C10-C11-N12-O13 -119°", "relative_energy_ev": 0.197}
{"conformer": "3", "shape": "O1-C2-C3-C4 -98°; C10-C11-N12-O13 -125°", "relative_energy_ev": 0.201}
{"conformer": "4", "shape": "O1-C2-C3-C4 -108°; C10-C11-N12-O13 70°", "relative_energy_ev": 0.208}
{"conformer": "5", "shape": "O1-C2-C3-C4 110°; C10-C11-N12-O13 129°", "relative_energy_ev": 0.297}